## Bond dissociation enthalpy by substituent, computed (gas phase, 298.15 K, ±3 kJ/mol)

substituent: molecule | product | bond dissociation enthalpy (kJ/mol)
carbamoyl: NC(=O)c1cccc(S(=O)(=O)NCC(F)(F)F)c1 | NC(=O)c1[c]c(S(=O)(=O)NCC(F)(F)F)ccc1 + [H] | 471
dimethylamino: CN(C)c1cccc(S(=O)(=O)NCC(F)(F)F)c1 | CN(C)c1[c]c(S(=O)(=O)NCC(F)(F)F)ccc1 + [H] | 473
ethyl: CCc1cccc(S(=O)(=O)NCC(F)(F)F)c1 | CCc1[c]c(S(=O)(=O)NCC(F)(F)F)ccc1 + [H] | 476
H: O=S(=O)(NCC(F)(F)F)c1ccccc1 | O=S(=O)(NCC(F)(F)F)c1[c]cccc1 + [H] | 478
methoxy: COc1cccc(S(=O)(=O)NCC(F)(F)F)c1 | COc1[c]c(S(=O)(=O)NCC(F)(F)F)ccc1 + [H] | 478
hydroxymethyl: O=S(=O)(NCC(F)(F)F)c1cccc(CO)c1 | O=S(=O)(NCC(F)(F)F)c1[c]c(CO)ccc1 + [H] | 479
mercapto: O=S(=O)(NCC(F)(F)F)c1cccc(S)c1 | O=S(=O)(NCC(F)(F)F)c1[c]c(S)ccc1 + [H] | 480
nitro: O=[N+]([O-])c1cccc(S(=O)(=O)NCC(F)(F)F)c1 | O=[N+]([O-])c1[c]c(S(=O)(=O)NCC(F)(F)F)ccc1 + [H] | 489

H: CC(=O)N(C)CCc1ccccc1 | CC(=O)N(C)[CH]Cc1ccccc1 + [H] | 394
acetyl: CC(=O)CC(=O)N(C)CCc1ccccc1 | CC(=O)CC(=O)N(C)[CH]Cc1ccccc1 + [H] | 400
carbamoyl: CN(CCc1ccccc1)C(=O)CC(N)=O | CN([CH]Cc1ccccc1)C(=O)CC(N)=O + [H] | 400
ethynyl: C#CCC(=O)N(C)CCc1ccccc1 | C#CCC(=O)N(C)[CH]Cc1ccccc1 + [H] | 401
cyano: CN(CCc1ccccc1)C(=O)CC#N | CN([CH]Cc1ccccc1)C(=O)CC#N + [H] | 402
fluoro: CN(CCc1ccccc1)C(=O)CF | CN([CH]Cc1ccccc1)C(=O)CF + [H] | 404
formyl: CN(CCc1ccccc1)C(=O)CC=O | CN([CH]Cc1ccccc1)C(=O)CC=O + [H] | 404
amino: CN(CCc1ccccc1)C(=O)CN | CN([CH]Cc1ccccc1)C(=O)CN + [H] | 408

benzyl: NC(=O)c1ccc(Cc2ccccc2)[nH]1 | NC(=O)c1c[c]c(Cc2ccccc2)[nH]1 + [H] | 499
dimethylamino: CN(C)c1ccc(C(N)=O)[nH]1 | CN(C)c1[c]cc(C(N)=O)[nH]1 + [H] | 500
vinyl: C=Cc1ccc(C(N)=O)[nH]1 | C=Cc1[c]cc(C(N)=O)[nH]1 + [H] | 500
carboxy: NC(=O)c1ccc(C(=O)O)[nH]1 | NC(=O)c1c[c]c(C(=O)O)[nH]1 + [H] | 504
trifluoromethyl: NC(=O)c1ccc(C(F)(F)F)[nH]1 | NC(=O)c1c[c]c(C(F)(F)F)[nH]1 + [H] | 504
phenoxy: NC(=O)c1ccc(Oc2ccccc2)[nH]1 | NC(=O)c1c[c]c(Oc2ccccc2)[nH]1 + [H] | 504